## Geometry and vibrations, calculated (gas phase, Å, at the energy minimum)

### COC(=O)c1ccc([N+](=O)[O-])[nH]1, C6H6N2O4

18
COC(=O)c1ccc([N+](=O)[O-])[nH]1 C6H6N2O4
C 0.14 -0.87 -1.12
O -0.69 -0.62 -2.13
N 1.01 0.97 3.25
O 0.96 -1.75 -1.10
C -0.53 -1.50 -3.25
H -1.13 2.49 1.96
H 0.48 -1.43 -3.65
N 0.71 -0.07 1.11
C -0.92 1.13 0.19
C -0.06 0.06 -0.00
H -0.72 -2.53 -2.95
O 1.89 0.15 3.48
C 0.35 0.89 1.99
C -0.66 1.66 1.47
H 1.42 -0.77 1.25
H -1.26 -1.17 -3.98
H -1.65 1.48 -0.52
O 0.65 1.86 4.02

Vibrational wavenumbers, cm⁻¹: 61, 75, 102, 121, 154, 174, 218, 261, 311, 338, 485, 500, 574, 591, 616, 652, 758, 781, 810, 823, 827, 906, 953, 1003, 1030, 1058, 1131, 1186, 1220, 1254, 1259, 1341, 1400, 1456, 1475, 1498, 1507, 1508, 1521, 1586, 1600, 1776, 3070, 3155, 3188, 3272, 3287, 3636
Zero-point energy: 338 kJ/mol
Entropy at 298.15 K (vibrations below 60 cm^-1 counted as 60): 431.9 J/(mol K)
Rotational constants (GHz): 2.945, 0.467, 0.404

### CC(=O)c1cnn(C(=O)c2ncon2)c1, C8H6N4O3

21
CC(=O)c1cnn(C(=O)c2ncon2)c1 C8H6N4O3
C -1.26 1.83 2.25
C 1.33 -1.57 -2.01
C -0.53 1.02 1.25
H 1.52 0.79 2.15
N 0.08 -0.15 -0.49
O -0.84 -0.72 -2.48
H -3.28 1.28 1.79
N 1.68 -2.71 -1.32
O -0.71 2.19 3.27
C 2.75 -3.05 -1.95
C 0.83 0.59 1.35
C -2.69 2.18 1.94
O 3.09 -2.24 -2.95
H -2.74 2.77 1.03
C 0.09 -0.79 -1.73
N 1.19 -0.12 0.30
N 2.12 -1.24 -2.99
C -0.97 0.53 0.06
H 3.39 -3.90 -1.77
H -3.11 2.75 2.77
H -1.91 0.59 -0.46

Vibrational wavenumbers, cm⁻¹: 29, 44, 59, 75, 119, 130, 135, 188, 250, 253, 299, 381, 417, 533, 552, 586, 620, 627, 637, 682, 728, 784, 859, 885, 909, 920, 931, 957, 980, 985, 1004, 1041, 1049, 1121, 1143, 1198, 1244, 1299, 1302, 1362, 1386, 1427, 1441, 1468, 1477, 1486, 1525, 1587, 1608, 1749, 1803, 3046, 3116, 3168, 3268, 3280, 3282
Zero-point energy: 379 kJ/mol
Entropy at 298.15 K (vibrations below 60 cm^-1 counted as 60): 479.6 J/(mol K)
Rotational constants (GHz): 1.868, 0.293, 0.265